# Bond dissociation enthalpies (computed, gas phase, 298.15 K, ±0.02 eV)

## OCOCO

bond  radicals formed                    bond dissociation enthalpy (eV)
O-H   [O]COCO + hydrogen atom, [H]       4.550
C-O   hydroxyl radical, [OH] + [CH2]OCO  4.266
C-H   O[CH]OCO + hydrogen atom, [H]      4.159
C-O   [CH2]O + [O]CO                     3.825

## OCOCS

bond  radicals formed                    bond dissociation enthalpy (eV)
O-H   [O]COCS + hydrogen atom, [H]       4.542
C-O   hydroxyl radical, [OH] + [CH2]OCS  4.276
C-H   O[CH]OCS + hydrogen atom, [H]      4.215
C-H   OCO[CH]S + hydrogen atom, [H]      4.106
C-O   [CH2]O + [O]CS                     3.879
S-H   OCOC[S] + hydrogen atom, [H]       3.779
C-O   [O]CO + [CH2]S                     3.439
C-S   [CH2]OCO + sulfanyl radical, [SH]  3.174

## SCOCBr

bond  radicals formed                     bond dissociation enthalpy (eV)
C-H   SCO[CH]Br + hydrogen atom, [H]      4.253
C-H   S[CH]OCBr + hydrogen atom, [H]      4.116
S-H   [S]COCBr + hydrogen atom, [H]       3.779
C-O   [O]CS + [CH2]Br                     3.774
C-O   [CH2]S + [O]CBr                     3.494
C-S   sulfanyl radical, [SH] + [CH2]OCBr  3.214
C-Br  [CH2]OCS + bromine atom, [Br]       3.032

## SCOCc1ccccc1

bond  radicals formed                           bond dissociation enthalpy (eV)
C-H   SCOCc1[c]cccc1 + hydrogen atom, [H]       4.905
C-H   SCOCc1cc[c]cc1 + hydrogen atom, [H]       4.891
C-H   SCOCc1c[c]ccc1 + hydrogen atom, [H]       4.881
C-C   [CH2]OCS + phenyl radical, [c]1ccccc1     4.357
C-H   S[CH]OCc1ccccc1 + hydrogen atom, [H]      4.098
S-H   [S]COCc1ccccc1 + hydrogen atom, [H]       3.780
C-H   SCO[CH]c1ccccc1 + hydrogen atom, [H]      3.682
C-O   [CH2]S + [O]Cc1ccccc1                     3.509
C-O   [O]CS + benzyl radical, [CH2]c1ccccc1     3.193
C-S   sulfanyl radical, [SH] + [CH2]OCc1ccccc1  3.179

## c1ccc(COCc2ccccc2)cc1

bond  radicals formed                                bond dissociation enthalpy (eV)
C-H   [c]1ccccc1COCc1ccccc1 + hydrogen atom, [H]     4.896
C-H   [c]1ccc(COCc2ccccc2)cc1 + hydrogen atom, [H]   4.891
C-H   [c]1cccc(COCc2ccccc2)c1 + hydrogen atom, [H]   4.877
C-C   phenyl radical, [c]1ccccc1 + [CH2]OCc1ccccc1   4.348
C-H   [CH](OCc1ccccc1)c1ccccc1 + hydrogen atom, [H]  3.678
C-O   benzyl radical, [CH2]c1ccccc1 + [O]Cc1ccccc1   3.206

## c1ccc(COCc2ccncc2)cc1

bond  radicals formed                                bond dissociation enthalpy (eV)
C-H   [c]1cnccc1COCc1ccccc1 + hydrogen atom, [H]     4.914
C-H   [c]1ccccc1COCc1ccncc1 + hydrogen atom, [H]     4.898
C-H   [c]1ccc(COCc2ccncc2)cc1 + hydrogen atom, [H]   4.893
C-H   [c]1cccc(COCc2ccncc2)c1 + hydrogen atom, [H]   4.881
C-H   [c]1cc(COCc2ccccc2)ccn1 + hydrogen atom, [H]   4.643
C-C   phenyl radical, [c]1ccccc1 + [CH2]OCc1ccncc1   4.348
C-C   [CH2]OCc1ccccc1 + [c]1ccncc1                   4.326
C-H   [CH](OCc1ccncc1)c1ccccc1 + hydrogen atom, [H]  3.649
C-H   [CH](OCc1ccccc1)c1ccncc1 + hydrogen atom, [H]  3.615
C-O   [O]Cc1ccccc1 + [CH2]c1ccncc1                   3.225
C-O   benzyl radical, [CH2]c1ccccc1 + [O]Cc1ccncc1   3.203

## c1ccc(OCOCOc2ccccc2)cc1

bond  radicals formed                                  bond dissociation enthalpy (eV)
C-H   [c]1ccc(OCOCOc2ccccc2)cc1 + hydrogen atom, [H]   4.916
C-H   [c]1ccccc1OCOCOc1ccccc1 + hydrogen atom, [H]     4.896
C-H   [c]1cccc(OCOCOc2ccccc2)c1 + hydrogen atom, [H]   4.884
C-O   phenyl radical, [c]1ccccc1 + [O]COCOc1ccccc1     4.334
C-H   [CH](OCOc1ccccc1)Oc1ccccc1 + hydrogen atom, [H]  4.296
C-O   [CH2]Oc1ccccc1 + [O]COc1ccccc1                   3.859
C-O   phenoxy radical, [O]c1ccccc1 + [CH2]OCOc1ccccc1  3.034

## C=C(C)CON=O

bond  radicals formed                       bond dissociation enthalpy (eV)
C-H   [CH]=C(C)CON=O + hydrogen atom, [H]   4.879
C-C   C=[C]CON=O + methyl radical, [CH3]    4.382
C-C   C=[C]C + [CH2]ON=O                    4.176
C-H   [CH2]C(=C)CON=O + hydrogen atom, [H]  3.882
C-H   C=C(C)[CH]ON=O + hydrogen atom, [H]   3.661
C-O   [CH2]C(=C)C + [O]N=O                  2.015
N-O   C=C(C)C[O] + [N]=O                    1.804